Bond lengths and angles of O=S(=O)(N[C@H]1CC[C@H]2C[C@H]3CC[C@H]3O[C@@H]2C1)c1ccccc1, calculated (isolated molecules, atoms numbered as in the SMILES, hydrogens last)

bond: length (Å)
O1=S2: 1.430
S2=O3: 1.429
S2-N4: 1.639
N4-C5: 1.475
C5-C6: 1.527
C6-C7: 1.526
C7-C8: 1.525
C8-C9: 1.523
C9-C10: 1.526
C10-C11: 1.548
C11-C12: 1.550
C12-C13: 1.544
C13-O14: 1.404
O14-C15: 1.421
C15-C16: 1.514
S2-C17: 1.764
C17:C18: 1.388
C18:C19: 1.392
C19:C20: 1.389
C20:C21: 1.394
C21:C22: 1.387
C16-C5: 1.524
C22:C17: 1.394
C15-C8: 1.524
C13-C10: 1.544
N4-H23: 1.012
C5-H24: 1.092
C6-H25: 1.093
C6-H26: 1.092
C7-H27: 1.092
C7-H28: 1.094
C8-H29: 1.097
C9-H30: 1.095
C9-H31: 1.092
C10-H32: 1.090
C11-H33: 1.088
C11-H34: 1.088
C12-H35: 1.088
C12-H36: 1.089
C13-H37: 1.089
C15-H38: 1.099
C16-H39: 1.092
C16-H40: 1.089
C18-H41: 1.080
C19-H42: 1.080
C20-H43: 1.081
C21-H44: 1.081
C22-H45: 1.081

angle: value (degrees)
O1-S2-O3: 121.5
O1-S2-N4: 105.1
O1-S2-C17: 107.8
O3-S2-N4: 110.1
O3-S2-C17: 107.5
N4-S2-C17: 103.4
S2-N4-C5: 121.4
N4-C5-C6: 107.3
N4-C5-C16: 111.5
C6-C5-C16: 110.0
C5-C6-C7: 112.1
C6-C7-C8: 111.8
C7-C8-C9: 112.1
C7-C8-C15: 110.0